Heats of reaction, computed (gas phase, 298.15 K, machine-learned potential, ±0.02 eV):

reaction: reaction enthalpy (eV)
CCCC(=O)CBr + [H][H] (hydrogen) ⇌ CCCC(O)CBr: -0.763
CCCC(=O)CBr + ClCl (chlorine) ⇌ O=C(CBr)CCCCl + Cl (hydrogen chloride): -1.271
CCCC(=O)CBr + ClCl (chlorine) ⇌ CC(Cl)CC(=O)CBr + Cl (hydrogen chloride): -1.351
CCCC(=O)CBr + CN (methylamine) ⇌ CCCC(CBr)=NC + O (water): -0.058